Geometry and vibrations (calculated, gas phase, Å, at the energy minimum)

CS(=O)(=O)C[C@@H](O)CS, C4H10O3S2:

19
C4H10O3S2
H 0.952 1.133 -0.783
H -1.983 0.394 -1.936
O -0.670 0.654 1.151
H 0.443 -0.182 -1.861
C 2.223 -0.345 1.386
H -1.131 -0.969 -0.046
H -1.556 0.744 1.522
H -1.545 1.876 -1.074
S -3.464 0.929 -0.112
S 1.732 -1.009 -0.171
H 2.674 0.630 1.225
H -3.757 -0.373 -0.212
H 2.960 -1.044 1.774
C -0.824 0.078 -0.132
C -1.859 0.839 -0.951
O 1.065 -2.259 0.060
O 2.861 -0.950 -1.054
H 1.355 -0.278 2.032
C 0.524 0.132 -0.819

Vibrational wavenumbers, cm⁻¹: 52, 66, 111, 148, 199, 230, 243, 256, 265, 324, 358, 460, 473, 478, 506, 546, 698, 739, 798, 817, 872, 917, 982, 990, 1047, 1068, 1129, 1164, 1182, 1246, 1261, 1305, 1312, 1356, 1372, 1398, 1430, 1445, 1457, 1467, 1469, 2699, 3026, 3063, 3067, 3068, 3126, 3131, 3170, 3196, 3753
Zero-point energy: 388 kJ/mol
Entropy at 298.15 K (vibrations below 60 cm^-1 counted as 60): 432.3 J/(mol K)
Rotational constants (GHz): 2.992, 0.524, 0.504

CS(=O)(=O)OC[C@@H](O)CCl, C4H9ClO4S:

19
C4H9ClO4S
C 2.076 -1.674 1.232
C -1.307 1.087 -0.713
H -1.352 0.747 -2.827
C -1.227 0.166 -1.920
H -2.090 -0.254 0.782
H -2.283 1.577 -0.708
H 3.117 -1.476 1.474
O -0.357 2.117 -0.856
H 1.580 -2.188 2.048
O -0.118 -0.619 0.624
H -1.064 1.055 1.428
Cl -2.520 -1.066 -1.888
S 1.322 -0.109 1.015
H 1.997 -2.229 0.303
H 0.530 1.740 -0.784
O 1.909 0.535 -0.124
C -1.204 0.350 0.610
H -0.277 -0.360 -1.945
O 1.267 0.599 2.248

Vibrational wavenumbers, cm⁻¹: 33, 39, 96, 155, 196, 203, 209, 261, 330, 335, 385, 420, 482, 504, 549, 583, 637, 745, 782, 820, 849, 948, 966, 991, 995, 1034, 1133, 1145, 1191, 1201, 1271, 1302, 1344, 1370, 1384, 1386, 1407, 1455, 1464, 1466, 1490, 1494, 3066, 3076, 3094, 3104, 3166, 3173, 3181, 3193, 3710
Zero-point energy: 382 kJ/mol
Entropy at 298.15 K (vibrations below 60 cm^-1 counted as 60): 436.5 J/(mol K)
Rotational constants (GHz): 1.759, 0.595, 0.528